## Isomers, calculated (isolated molecules, 298.15 K)

### C12H19BN4O2S (±0.3 kcal/mol)

| isomer | relative enthalpy (kcal/mol) |
| --- | --- |
| OB(O/C=N/[C@@H]1C[C@@H]2CCCCC[C@@H]2N1)c1cnsn1 | 3.2 |
| OB(O/C=N/[C@@H]1C[C@H]2CCCCC[C@H]2N1)c1cnsn1 | 1.3 |
| OB(O/C=N/[C@@H]1C[C@H]2CCCCC[C@@H]2N1)c1cnsn1 | 0.0 |
| OB(O/C=N/[C@@H]1C[C@@H]2CCCCC[C@H]2N1)c1cnsn1 | 0.8 |

### C12H15N5O4 (±0.3 kcal/mol)

| isomer | relative enthalpy (kcal/mol) |
| --- | --- |
| NCC(=O)n1nnc(C#C[C@@H]2OCC[C@@H]3OCC[C@H]3O2)n1 | 1.3 |
| NCC(=O)n1nnc(C#C[C@@H]2OCC[C@@H]3OCC[C@@H]3O2)n1 | 0.3 |
| NCC(=O)n1nnc(C#C[C@@H]2OCC[C@H]3OCC[C@H]3O2)n1 | 0.0 |
| NCC(=O)n1nnc(C#C[C@@H]2OCC[C@H]3OCC[C@@H]3O2)n1 | 0.9 |

### C11H16O (±0.5 kcal/mol)

| isomer | relative enthalpy (kcal/mol) |
| --- | --- |
| CC(C)c1cccc(CCO)c1 | 0.0 |
| COc1cccc(C(C)(C)C)c1 | 7.3 |

### C6H13N2OP (±0.2 kcal/mol)

| isomer | relative enthalpy (kcal/mol) |
| --- | --- |
| CP(C)[C@@H]1NC(=O)[C@H]1CN | 0.0 |
| CP(C)[C@@H]1NC(=O)[C@@H]1CN | 2.0 |